Computed conformers of C[C@@H]1CO[C@H](OC(F)(F)F)C1 (isolated molecules, atoms numbered as in the SMILES, hydrogens last, ±0.1 kcal/mol)

| conformer | shape | energy above the lowest (kcal/mol) |
| --- | --- | --- |
| 1 | O4-C5-O6-C7 62°; C5-O6-C7-F8 42° | 0.00 |
| 2 | O4-C5-O6-C7 84°; C5-O6-C7-F8 62° | 0.12 |
| 3 | O4-C5-O6-C7 78°; C5-O6-C7-F8 -65° | 0.17 |
| 4 | O4-C5-O6-C7 -36°; C5-O6-C7-F8 -164° | 3.57 |